Calculated proton affinities (gas phase, 298.15 K, machine-learned potential, ±0.5 kcal/mol)

CC(C)C12CCNC1OCC2:

| ion formed | atom | proton affinity (kcal/mol) |
| --- | --- | --- |
| CC(C)C12CC[NH2+]C1OCC2 | N | 227.9 |

CCC1CCCC(OC(C)=O)N1:

| ion formed | atom | proton affinity (kcal/mol) |
| --- | --- | --- |
| CCC1CCCC(OC(C)=O)[NH2+]1 | N | 230.3 |

COC=Cc1cccc(Cc2ccccc2)c1:

| ion formed | atom | proton affinity (kcal/mol) |
| --- | --- | --- |
| C[OH+]C=Cc1cccc(Cc2ccccc2)c1 | O | 197.6 |

CS(=O)(=O)C1CCC(C(=O)O)CC1S:

| ion formed | atom | proton affinity (kcal/mol) |
| --- | --- | --- |
| CS(=O)(=[OH+])C1CCC(C(=O)O)CC1S | O | 204.5 |

CN(C)CC(O)=COC(F)(F)F:

| ion formed | atom | proton affinity (kcal/mol) |
| --- | --- | --- |
| C[NH+](C)CC(O)=COC(F)(F)F | N | 226.3 |
| CN(C)CC(O)=C[OH+]C(F)(F)F | O | 177.6 |

CC(=S)OCC(F)F:

| ion formed | atom | proton affinity (kcal/mol) |
| --- | --- | --- |
| CC(=[SH+])OCC(F)F | S | 198.0 |
| CC(=S)[OH+]CC(F)F | O | 170.8 |